Enthalpies of isomers, computed (isolated molecules, 298.15 K, machine-learned potential, ±1.4 kJ/mol):

C4H6FNO3

isomer                            relative enthalpy (kJ/mol)
O=C(O)CNC(=O)CF                   0.0
NC(=O)[C@@H](O)C(=O)CF            56.3
O=CCOC(=O)NCF                     75.2
O=[N+]([O-])[C@@H]1CO[C@@H](F)C1  344.4

C16H11F2N5

isomer                                          relative enthalpy (kJ/mol)
Cc1ccn(/C=C/[C@@]2(F)CN(C#CC#N)c3nc(F)ncc32)c1  0.0
Cc1ccn(/C=C\[C@@]2(F)CN(C#CC#N)c3nc(F)ncc32)c1  8.9

C7H12BClO2S

isomer                               relative enthalpy (kJ/mol)
OB(O)[C@@]1(Cl)C[C@H]2SCCC[C@H]21    0.0
OB(O)[C@@]1(Cl)C[C@@H]2SCCC[C@@H]21  3.9
OB(O)[C@@]1(Cl)C[C@@H]2SCCC[C@H]21   11.7
OB(O)[C@@]1(Cl)C[C@H]2SCCC[C@@H]21   14.9